Geometry, computed (isolated molecules, Å, at the energy minimum):

19
C7H10OS
C -0.4111 -0.6623 0.2960
H 0.9287 1.8320 -0.9640
H -1.6460 0.6077 1.6083
O 1.4058 -2.1103 1.5167
C -0.7142 0.0628 1.5750
C 0.3701 0.5593 0.6659
H -3.2200 2.3593 -1.4576
C 1.2900 -2.1445 -1.1133
S 0.3938 -2.2497 0.4392
C 0.2247 1.8404 -0.1298
C -1.1226 2.0545 -0.6541
H -1.1350 -0.6060 -0.5067
H 0.5793 -2.0798 -1.9358
H -0.3897 -0.4062 2.4925
H 0.4948 2.6879 0.5027
H 1.3730 0.3603 1.0228
C -2.2404 2.2069 -1.0783
H 1.8886 -3.0471 -1.2032
H 1.9301 -1.2651 -1.0763

Structure: C#CC[C@H]1C[C@@H]1[S@@](C)=O

27
C13H11F3
H -0.6332 -2.7523 -1.0830
F -0.0348 -4.6949 0.2916
H 1.8176 3.5116 0.0634
H -0.2678 -0.4479 -1.8954
C 1.1516 -1.5311 1.5258
C 1.3566 -0.2379 1.0615
H -3.5576 0.7628 -2.8844
C 0.1717 -3.8126 1.2749
H -0.0502 3.2163 -1.5818
C -2.9494 1.1727 -2.1170
H 1.5544 -1.8394 2.4796
H 0.8834 2.5321 1.2821
H -1.3160 1.4873 0.6237
F -0.9166 -3.8460 2.0600
C 1.0991 2.7266 0.2405
H 1.7592 1.5965 -1.5323
C 1.0790 1.5460 -0.6918
C -0.0755 -2.0474 -0.4844
C -1.4095 2.2023 -0.1960
C 0.8515 0.1675 -0.1730
H -1.8913 3.0925 0.2119
C -2.2665 1.6318 -1.2362
H 1.9220 0.4622 1.6606
C 0.4347 -2.4341 0.7505
F 1.1905 -4.2694 2.0130
C 0.1366 -0.7545 -0.9410
C -0.0394 2.5594 -0.7231

Structure: C#CC[C@H]1C[C@H]1c1ccc(C(F)(F)F)cc1

26
C12H11NO2
C -1.8773 -2.2004 1.2104
C 0.6192 2.0272 0.3767
H 3.1967 4.2567 -3.4129
H 0.3531 3.0658 0.5091
H -0.2047 1.7973 -2.9757
C -0.4871 1.0773 -0.0308
H -2.6869 -0.3619 0.4812
C 2.3486 3.7268 -3.0572
H 1.3176 0.7110 -1.2430
H 1.3595 1.6526 1.0676
H -1.4564 1.5292 -0.1963
C 0.2254 2.3828 -2.1615
N -0.7936 -4.2482 2.0273
C 0.5904 1.4775 -1.0088
H 1.5895 -0.5745 0.6695
O -1.9071 -4.7302 2.1766
H 1.4277 -2.8782 1.5549
H -2.8301 -2.6792 1.3716
C -0.7081 -2.8829 1.5025
C -1.7830 -0.9083 0.7138
C 0.6155 -1.0209 0.8167
H -0.5427 3.0880 -1.8368
O 0.2541 -4.8239 2.2844
C 1.3806 3.1283 -2.6614
C 0.5419 -2.3126 1.3137
C -0.5427 -0.2993 0.5085

Structure: C#CC[C@H]1C[C@@H]1c1ccc([N+](=O)[O-])cc1

23
C9H14
H -1.5031 2.9935 0.9259
C -0.8158 2.3886 1.4990
H 0.8965 2.9644 0.2046
H 1.4715 -2.2498 1.1824
C 0.7081 -2.1343 0.4281
H -0.3030 -2.2290 0.7926
C -0.6712 0.8556 -0.5666
H -2.2928 -0.2915 -1.5884
H -0.0651 0.3159 1.4586
C -0.0829 -0.3202 -1.3033
H -1.0265 2.3387 2.5563
C -0.2477 1.1724 0.8251
C 0.9811 -1.1699 -0.6909
H 1.3845 2.3076 1.8313
C 0.9958 -2.6509 -0.9532
H 1.9550 -0.6982 -0.6533
C 0.6266 2.3703 1.0656
H -1.7608 -0.9791 0.0085
H 0.0445 -0.1716 -2.3687
H -0.8835 1.7308 -1.1695
H 0.1620 -3.0509 -1.5109
H 1.9436 -3.1342 -1.1324
C -1.5169 -0.3579 -0.8409

Structure: C1CC1[C@@H]1C[C@@H]1C1CC1

21
C8H12O
H 1.0405 -1.6410 0.7160
H -1.5874 -0.1228 1.2851
C 1.0014 0.5277 0.6169
C 2.1870 0.7125 1.5197
C 2.3679 0.7309 0.0248
C -1.0604 -1.0115 0.9678
H -3.2902 -0.1502 -0.9084
H -0.5247 0.1542 -2.2869
C -2.5704 0.3543 -1.5411
H -1.3265 -1.9237 1.4791
H 2.2808 1.6454 2.0537
C 0.3646 -0.8158 0.5252
H 2.8433 -0.1266 -0.4295
H -2.9466 0.7668 -2.4679
H 2.5831 1.6759 -0.4497
H 0.3201 1.3630 0.5421
C -1.1600 -0.0159 -1.4238
O -1.6490 1.1949 -0.8410
H 2.5444 -0.1557 2.0543
H -0.7055 -2.0732 -0.9437
C -0.7126 -1.0892 -0.4925

Structure: C1CC1[C@H]1C[C@H]1[C@H]1CO1